Bond dissociation enthalpy by substituent, computed (gas phase, 298.15 K, ±0.6 kcal/mol)

substituent,molecule,product,bond dissociation enthalpy (kcal/mol)
ethyl,CCC#CCc1ccccc1,CCC#C[CH]c1ccccc1 + [H],78.3
chloro,ClC#CCc1ccccc1,ClC#C[CH]c1ccccc1 + [H],78.5
propargyl,C#CCC#CCc1ccccc1,C#CCC#C[CH]c1ccccc1 + [H],78.7
H,C#CCc1ccccc1 (propargylbenzene),C#C[CH]c1ccccc1 + [H],78.9
carboxymethyl,O=C(O)CC#CCc1ccccc1,O=C(O)CC#C[CH]c1ccccc1 + [H],79.2